Computed conformers (gas phase, atoms numbered as in the SMILES, hydrogens last, from a machine-learned potential, ±0.1 kcal/mol):

**FC(F)(F)O[C@H]1CCC=C[C@@H]1c1ccc(Cl)cc1**

conformer	shape	relative energy (kcal/mol)
1	F1-C2-O5-C6 63°; C2-O5-C6-C7 105°; C10-C11-C12-C13 139°	0.00
2	F1-C2-O5-C6 58°; C2-O5-C6-C7 135°; C10-C11-C12-C13 -28°	0.34

**FC(F)(F)c1ccc([C@H]2CCC=C[C@H]2Br)cc1**

conformer	shape	relative energy (kcal/mol)
1	F1-C2-C5-C6 31°; C7-C8-C9-C10 154°	0.00
2	F1-C2-C5-C6 -151°; C7-C8-C9-C10 -86°	2.27

**FC(F)(F)c1ccc([C@H]2CCC=C[C@H]2CCl)cc1**

conformer	shape	relative energy (kcal/mol)
1	F1-C2-C5-C6 69°; C7-C8-C9-C10 -77°; C13-C14-C15-Cl16 -173°	0.00
2	F1-C2-C5-C6 30°; C7-C8-C9-C10 160°; C13-C14-C15-Cl16 -61°	0.24
3	F1-C2-C5-C6 -151°; C7-C8-C9-C10 -27°; C13-C14-C15-Cl16 -151°	1.39
4	F1-C2-C5-C6 -83°; C7-C8-C9-C10 108°; C13-C14-C15-Cl16 49°	3.72

**FC(F)[C@H]1C=CCCC1**

conformer	shape	relative energy (kcal/mol)
1	F1-C2-C4-C5 60°	0.00
2	F1-C2-C4-C5 176°	0.53
3	F1-C2-C4-C5 60°	0.74
4	F1-C2-C4-C5 -70°	1.38